Torsional profiles of N#Cc1ccc([C@@H]2CS2)cc1 (computed, gas phase, the rest relaxed at each angle, atoms numbered as in the SMILES, hydrogens last, machine-learned potential, ±0.1 kcal/mol)

{"c5_c6_c7_c8_angle_degrees": 0, "energy_kcal_per_mol": 1.3}
{"c5_c6_c7_c8_angle_degrees": 15, "energy_kcal_per_mol": 0.7}
{"c5_c6_c7_c8_angle_degrees": 30, "energy_kcal_per_mol": 0.1}
{"c5_c6_c7_c8_angle_degrees": 45, "energy_kcal_per_mol": 0.0}
{"c5_c6_c7_c8_angle_degrees": 60, "energy_kcal_per_mol": 0.3}
{"c5_c6_c7_c8_angle_degrees": 75, "energy_kcal_per_mol": 0.8}
{"c5_c6_c7_c8_angle_degrees": 90, "energy_kcal_per_mol": 1.2}
{"c5_c6_c7_c8_angle_degrees": 105, "energy_kcal_per_mol": 1.5}
{"c5_c6_c7_c8_angle_degrees": 120, "energy_kcal_per_mol": 1.7}
{"c5_c6_c7_c8_angle_degrees": 135, "energy_kcal_per_mol": 1.8}
{"c5_c6_c7_c8_angle_degrees": 150, "energy_kcal_per_mol": 1.8}
{"c5_c6_c7_c8_angle_degrees": 165, "energy_kcal_per_mol": 1.7}
{"c5_c6_c7_c8_angle_degrees": 180, "energy_kcal_per_mol": 1.3}
{"c5_c6_c7_c8_angle_degrees": 195, "energy_kcal_per_mol": 0.7}
{"c5_c6_c7_c8_angle_degrees": 210, "energy_kcal_per_mol": 0.1}
{"c5_c6_c7_c8_angle_degrees": 225, "energy_kcal_per_mol": 0.0}
{"c5_c6_c7_c8_angle_degrees": 240, "energy_kcal_per_mol": 0.3}
{"c5_c6_c7_c8_angle_degrees": 255, "energy_kcal_per_mol": 0.7}
{"c5_c6_c7_c8_angle_degrees": 270, "energy_kcal_per_mol": 1.2}
{"c5_c6_c7_c8_angle_degrees": 285, "energy_kcal_per_mol": 1.5}
{"c5_c6_c7_c8_angle_degrees": 300, "energy_kcal_per_mol": 1.7}
{"c5_c6_c7_c8_angle_degrees": 315, "energy_kcal_per_mol": 1.8}
{"c5_c6_c7_c8_angle_degrees": 330, "energy_kcal_per_mol": 1.8}
{"c5_c6_c7_c8_angle_degrees": 345, "energy_kcal_per_mol": 1.7}